Bonds broken and formed (calculated, isolated molecules, 298.15 K, bond dissociation enthalpies in kJ/mol, ±2 kJ/mol)

CC(C)c1cccc(C(=O)CN)c1 + methane (C) → methylamine (CN) + CC(=O)c1cccc(C(C)C)c1
Broken: N-C in CC(C)c1cccc(C(=O)CN)c1 338, C-H in methane (C) 438
Formed: N-C in methylamine (CN) 352, C-H in CC(=O)c1cccc(C(C)C)c1 404
ΔH = 776 - 756 = 20 kJ/mol

COC(=O)N1CCN(C(C)C)CC1 + chloromethane (CCl) → COC(=O)N1CCN(C)CC1 + CC(C)Cl
Broken: N-C in COC(=O)N1CCN(C(C)C)CC1 330, C-Cl in chloromethane (CCl) 350
Formed: N-C in COC(=O)N1CCN(C)CC1 338, C-Cl in CC(C)Cl 357
ΔH = 680 - 695 = -15 kJ/mol